Reaction thermochemistry (calculated, gas phase, 298.15 K, machine-learned potential, ±0.04 eV)

reaction: type; reaction enthalpy (eV)
O=S(=O)(Nc1ccccc1NO)C1CC1C(F)(F)F + [H][H] → CC(CS(=O)(=O)Nc1ccccc1NO)C(F)(F)F: opening of the three-membered ring with hydrogen; -1.571
O=S(=O)(Nc1ccccc1NO)C1CC1C(F)(F)F + O[N+](=O)[O-] → O=[N+]([O-])c1cccc(NS(=O)(=O)C2CC2C(F)(F)F)c1NO + O: nitration of the aromatic ring with nitric acid; -1.101
O=S(=O)(Nc1ccccc1NO)C1CC1C(F)(F)F + ClCl → O=S(=O)(Nc1ccccc1NO)C1C(Cl)C1C(F)(F)F + Cl: chlorination of a saturated carbon; -0.991
O=S(=O)(Nc1ccccc1NO)C1CC1C(F)(F)F + ClCl → O=S(=O)(Nc1cccc(Cl)c1NO)C1CC1C(F)(F)F + Cl: chlorination of the aromatic ring; -1.240
O=S(=O)(Nc1ccccn1)c1[nH]nc2ccccc12 + ClCl → O=S(=O)(Nc1ccccn1)c1[nH]nc2c(Cl)cccc12 + Cl: chlorination of the aromatic ring; -1.205
O=S(=O)(Nc1ccccn1)c1[nH]nc2ccccc12 + ClCl → O=S(=O)(Nc1cccc(Cl)n1)c1[nH]nc2ccccc12 + Cl: chlorination of the aromatic ring; -1.294
O=S(=O)(Nc1ccccn1)c1[nH]nc2ccccc12 + O[N+](=O)[O-] → O=[N+]([O-])c1ccc(NS(=O)(=O)c2[nH]nc3ccccc23)nc1 + O: nitration of the aromatic ring with nitric acid; -1.198
O=S(=O)(Nc1ccccn1)c1[nH]nc2ccccc12 + O[N+](=O)[O-] → O=[N+]([O-])c1cccnc1NS(=O)(=O)c1[nH]nc2ccccc12 + O: nitration of the aromatic ring with nitric acid; -1.168
O=S(=O)(Nc1cccnn1)C1CCCC1 + O[N+](=O)[O-] → O=[N+]([O-])c1ccc(NS(=O)(=O)C2CCCC2)nn1 + O: nitration of the aromatic ring with nitric acid; -1.087
O=S(=O)(Nc1cccnn1)C1CCCC1 + O[N+](=O)[O-] → O=[N+]([O-])c1ccnnc1NS(=O)(=O)C1CCCC1 + O: nitration of the aromatic ring with nitric acid; -0.996
O=S(=O)(Nc1cccnn1)C1CCCC1 + ClCl → O=S(=O)(Nc1cccnn1)C1CCC(Cl)C1 + Cl: chlorination of a saturated carbon; -1.357
O=S(=O)(Nc1cccnn1)C1CCCC1 + ClCl → O=S(=O)(Nc1cccnn1)C1(Cl)CCCC1 + Cl: chlorination of a saturated carbon; -1.186
O=S(=O)(Nc1ccnnc1)C1CCCS1 + O[N+](=O)[O-] → O=[N+]([O-])c1cnncc1NS(=O)(=O)C1CCCS1 + O: nitration of the aromatic ring with nitric acid; -1.089
O=S(=O)(Nc1ccnnc1)C1CCCS1 + OO → O=S1CCCC1S(=O)(=O)Nc1ccnnc1 + O: oxidation of the sulfur atom with hydrogen peroxide; -2.167
O=S(=O)(Nc1ccnnc1)C1CCCS1 + O[N+](=O)[O-] → O=[N+]([O-])c1cc(NS(=O)(=O)C2CCCS2)cnn1 + O: nitration of the aromatic ring with nitric acid; -1.029
O=S(=O)(Nc1ccnnc1)C1CCCS1 + ClCl → O=S(=O)(Nc1cnnc(Cl)c1)C1CCCS1 + Cl: chlorination of the aromatic ring; -1.252
O=S(=O)(Nc1ccnnc1)c1nnns1 + O[N+](=O)[O-] → O=[N+]([O-])c1cc(NS(=O)(=O)c2nnns2)cnn1 + O: nitration of the aromatic ring with nitric acid; -1.027
O=S(=O)(Nc1ccnnc1)c1nnns1 + ClCl → O=S(=O)(Nc1cnncc1Cl)c1nnns1 + Cl: chlorination of the aromatic ring; -1.197
O=S(=O)(Nc1ccnnc1)c1nnns1 + O[N+](=O)[O-] → O=[N+]([O-])c1nnccc1NS(=O)(=O)c1nnns1 + O: nitration of the aromatic ring with nitric acid; -1.102
O=S(=O)(Nc1ccnnc1)c1nnns1 + ClCl → O=S(=O)(Nc1cnnc(Cl)c1)c1nnns1 + Cl: chlorination of the aromatic ring; -1.231
O=S(=O)(Nc1ccsc1)c1ccc(CCO)cc1 + O[N+](=O)[O-] → O=[N+]([O-])c1cscc1NS(=O)(=O)c1ccc(CCO)cc1 + O: nitration of the aromatic ring with nitric acid; -1.281
O=S(=O)(Nc1ccsc1)c1ccc(CCO)cc1 + ClCl → O=S(=O)(Nc1ccsc1Cl)c1ccc(CCO)cc1 + Cl: chlorination of the aromatic ring; -1.175
O=S(=O)(Nc1ccsc1)c1ccc(CCO)cc1 → C=Cc1ccc(S(=O)(=O)Nc2ccsc2)cc1 + O: loss of water; 0.339
O=S(=O)(Nc1ccsc1)c1ccc(CCO)cc1 → O=CCc1ccc(S(=O)(=O)Nc2ccsc2)cc1 + [H][H]: loss of hydrogen from the alcohol; 0.826